Conformers of O=C(O)[C@H](NC1CCC1)C1CCC1, computed (gas phase, atoms numbered as in the SMILES, hydrogens last, ±0.4 kJ/mol)

| conformer | shape | ΔE (kJ/mol) |
| --- | --- | --- |
| 1 | O1-C2-O3-H14 179°; O1-C2-C4-N5 -165°; C2-C4-N5-C6 91°; C4-N5-C6-C7 68°; C2-C4-C10-C11 -179°; hydrogen bond O3-H···N5 1.90 Å | 0.0 |
| 2 | O1-C2-O3-H14 175°; O1-C2-C4-N5 -159°; C2-C4-N5-C6 92°; C4-N5-C6-C7 -177°; C2-C4-C10-C11 -64°; hydrogen bond O3-H···N5 1.94 Å | 0.6 |
| 3 | O1-C2-O3-H14 -180°; O1-C2-C4-N5 176°; C2-C4-N5-C6 132°; C4-N5-C6-C7 -178°; C2-C4-C10-C11 175°; hydrogen bond O3-H···N5 1.86 Å | 4.4 |
| 4 | O1-C2-O3-H14 1°; O1-C2-C4-N5 24°; C2-C4-N5-C6 72°; C4-N5-C6-C7 75°; C2-C4-C10-C11 74° | 5.5 |
| 5 | O1-C2-O3-H14 179°; O1-C2-C4-N5 173°; C2-C4-N5-C6 143°; C4-N5-C6-C7 -76°; C2-C4-C10-C11 -59°; hydrogen bond O3-H···N5 1.85 Å | 7.2 |